Bond lengths and angles (computed, gas phase, atoms numbered as in the SMILES, hydrogens last)

**C#CCN(C#CC)C(=O)O**

bond	length (Å)
C1#C2	1.204
C2-C3	1.463
C3-N4	1.462
N4-C5	1.356
C5#C6	1.204
C6-C7	1.459
N4-C8	1.373
C8=O9	1.207
C8-O10	1.343

angle	value (degrees)
C1-C2-C3	179.6
C2-C3-N4	112.4
C3-N4-C5	118.5
C3-N4-C8	118.2
C5-N4-C8	122.7
N4-C5-C6	175.9
C5-C6-C7	178.5
N4-C8-O9	124.2
N4-C8-O10	111.5
O9-C8-O10	124.2

**C#CCN(C(=O)O)C(C)C**

bond	length (Å)
C1#C2	1.204
C2-C3	1.468
C3-N4	1.453
N4-C5	1.354
C5=O6	1.213
C5-O7	1.357
N4-C8	1.466
C8-C9	1.522
C8-C10	1.522

angle	value (degrees)
C1-C2-C3	180.0
C2-C3-N4	113.8
C3-N4-C5	121.3
C3-N4-C8	119.8
C5-N4-C8	118.8
N4-C5-O6	126.0
N4-C5-O7	111.8
O6-C5-O7	122.2
N4-C8-C9	111.4
N4-C8-C10	110.8
C9-C8-C10	112.0